Calculated tautomers (isolated molecules, 298.15 K, ±0.3 to 0.9 kcal/mol):

tautomer A                                 tautomer B                                   ΔH (A to B) (kcal/mol)  ΔG (A to B) (kcal/mol)  B at equilibrium (%)
Cc1ccc2ccc(COc3cc(S(C)(=O)=O)n[nH]3)cc2n1  Cc1ccc2ccc(COc3cc(S(C)(=O)=O)[nH]n3)cc2n1    -2.0                    -1.9                    96
Cc1ccc2ccc(COc3cc(S(C)(=O)=O)n[nH]3)cc2n1  C=C1C=Cc2ccc(COc3cc(S(C)(=O)=O)[nH]n3)cc2N1  13.4                    13.9                    <1
Cc1ccc2ccc(COc3cc(S(C)(=O)=O)n[nH]3)cc2n1  C=C1C=Cc2ccc(COc3cc(S(C)(=O)=O)n[nH]3)cc2N1  15.1                    15.6                    <1
O=[N+]([O-])CS(=O)(=O)NCF                  O=S(=O)(C=[N+]([O-])O)NCF                    12.4                    12.2                    <1
N#CNCC(=O)O                                N#CNC=C(O)O                                  23.1                    23.2                    <1
NCOC(=O)C(O)F                              NCOC(O)=C(O)F                                32.2                    32.7                    <1
NCOC(=O)C(O)F                              NCOC(O)C(=O)F                                7.4                     7.3                     <1
O=C(NC(O)Cc1ccccc1)c1ccccc1                OC(=NC(O)Cc1ccccc1)c1ccccc1                  12.7                    13.4                    <1
CNC(=O)C[SiH3]                             CN=C(O)C[SiH3]                               12.8                    13.6                    <1
CNC(=O)C[SiH3]                             CNC(O)=C[SiH3]                               19.0                    20.2                    <1